Computed bond dissociation enthalpies (gas phase, 298.15 K, from a machine-learned potential, ±0.5 kcal/mol)

C=Cc1ccc(C(F)(F)F)nn1:

bond	radicals formed	bond dissociation enthalpy (kcal/mol)
C-F	C=Cc1ccc([C](F)F)nn1 + fluorine atom, [F]	117.9
C-C	vinyl radical, [CH]=C + FC(F)(F)c1cc[c]nn1	114.9
C-H	C=Cc1c[c]c(C(F)(F)F)nn1 + hydrogen atom, [H]	112.7
C-H	C=Cc1[c]cc(C(F)(F)F)nn1 + hydrogen atom, [H]	111.1
C-H	[CH]=Cc1ccc(C(F)(F)F)nn1 + hydrogen atom, [H]	110.9
C-H	C=[C]c1ccc(C(F)(F)F)nn1 + hydrogen atom, [H]	106.3
C-C	C=Cc1cc[c]nn1 + F[C](F)F	104.4

C=Cc1ccc(C=C)nn1:

bond	radicals formed	bond dissociation enthalpy (kcal/mol)
C-C	vinyl radical, [CH]=C + C=Cc1cc[c]nn1	114.1
C-H	[CH]=Cc1ccc(C=C)nn1 + hydrogen atom, [H]	110.8
C-H	C=Cc1[c]cc(C=C)nn1 + hydrogen atom, [H]	110.2
C-H	C=[C]c1ccc(C=C)nn1 + hydrogen atom, [H]	105.2

C=Cc1ccc(F)nn1:

bond	radicals formed	bond dissociation enthalpy (kcal/mol)
C-F	C=Cc1cc[c]nn1 + fluorine atom, [F]	125.6
C-C	vinyl radical, [CH]=C + Fc1cc[c]nn1	114.6
C-H	C=Cc1c[c]c(F)nn1 + hydrogen atom, [H]	113.2
C-H	C=Cc1[c]cc(F)nn1 + hydrogen atom, [H]	111.0
C-H	[CH]=Cc1ccc(F)nn1 + hydrogen atom, [H]	110.7
C-H	C=[C]c1ccc(F)nn1 + hydrogen atom, [H]	107.0

C=Cc1ccc(N(C)C)nn1:

bond	radicals formed	bond dissociation enthalpy (kcal/mol)
C-C	vinyl radical, [CH]=C + CN(C)c1cc[c]nn1	114.5
C-H	[CH]=Cc1ccc(N(C)C)nn1 + hydrogen atom, [H]	110.7
C-H	C=Cc1[c]cc(N(C)C)nn1 + hydrogen atom, [H]	110.0
C-H	C=Cc1c[c]c(N(C)C)nn1 + hydrogen atom, [H]	108.8
C-H	C=[C]c1ccc(N(C)C)nn1 + hydrogen atom, [H]	106.1
C-N	C=Cc1cc[c]nn1 + C[N]C	97.7
C-H	[CH2]N(C)c1ccc(C=C)nn1 + hydrogen atom, [H]	90.3
C-N	C=Cc1ccc([N]C)nn1 + methyl radical, [CH3]	73.8